Conformers (calculated, gas phase, atoms numbered as in the SMILES, hydrogens last, from a machine-learned potential, ±0.004 eV)

**N#CCCOC(=S)CCc1ccccc1**

conformer: shape | energy above the lowest (eV)
- 1: C2-C3-C4-O5 173°; C3-C4-O5-C6 83°; C4-O5-C6-S7 4°; O5-C6-C8-C9 105°; C6-C8-C9-C10 -53° | 0.000
- 2: C2-C3-C4-O5 -63°; C3-C4-O5-C6 -165°; C4-O5-C6-S7 -6°; O5-C6-C8-C9 -91°; C6-C8-C9-C10 55° | 0.006
- 3: C2-C3-C4-O5 178°; C3-C4-O5-C6 -166°; C4-O5-C6-S7 -7°; O5-C6-C8-C9 -92°; C6-C8-C9-C10 55° | 0.012
- 4: C2-C3-C4-O5 -71°; C3-C4-O5-C6 -88°; C4-O5-C6-S7 -3°; O5-C6-C8-C9 -115°; C6-C8-C9-C10 54° | 0.015
- 5: C2-C3-C4-O5 -69°; C3-C4-O5-C6 -84°; C4-O5-C6-S7 0°; O5-C6-C8-C9 -61°; C6-C8-C9-C10 -53° | 0.017

**N#CCCOC(=S)CF**

- 1: C2-C3-C4-O5 -180°; C3-C4-O5-C6 180°; C4-O5-C6-S7 0°; O5-C6-C8-F9 2° | 0.000
- 2: C2-C3-C4-O5 -66°; C3-C4-O5-C6 179°; C4-O5-C6-S7 -1°; O5-C6-C8-F9 -25° | 0.005
- 3: C2-C3-C4-O5 66°; C3-C4-O5-C6 -177°; C4-O5-C6-S7 1°; O5-C6-C8-F9 31° | 0.005
- 4: C2-C3-C4-O5 -176°; C3-C4-O5-C6 -85°; C4-O5-C6-S7 0°; O5-C6-C8-F9 -7° | 0.011
- 5: C2-C3-C4-O5 -176°; C3-C4-O5-C6 -84°; C4-O5-C6-S7 2°; O5-C6-C8-F9 -179° | 0.013

**N#CCOC(=S)CC=O**

- 1: C2-C3-O4-C5 -179°; C3-O4-C5-S6 3°; O4-C5-C7-C8 78°; C5-C7-C8-O9 0° | 0.000
- 2: C2-C3-O4-C5 -78°; C3-O4-C5-S6 2°; O4-C5-C7-C8 76°; C5-C7-C8-O9 0° | 0.001
- 3: C2-C3-O4-C5 -76°; C3-O4-C5-S6 -2°; O4-C5-C7-C8 111°; C5-C7-C8-O9 -132° | 0.018
- 4: C2-C3-O4-C5 -179°; C3-O4-C5-S6 -1°; O4-C5-C7-C8 115°; C5-C7-C8-O9 -137° | 0.019
- 5: C2-C3-O4-C5 177°; C3-O4-C5-S6 0°; O4-C5-C7-C8 66°; C5-C7-C8-O9 135° | 0.027

**N#CCOC(=S)CCN**

- 1: C2-C3-O4-C5 -180°; C3-O4-C5-S6 -4°; O4-C5-C7-C8 -107°; C5-C7-C8-N9 57°; C7-C8-N9-H16 -173° | 0.000
- 2: C2-C3-O4-C5 178°; C3-O4-C5-S6 0°; O4-C5-C7-C8 -83°; C5-C7-C8-N9 -67°; C7-C8-N9-H16 -60° | 0.011
- 3: C2-C3-O4-C5 180°; C3-O4-C5-S6 0°; O4-C5-C7-C8 -81°; C5-C7-C8-N9 179°; C7-C8-N9-H16 59° | 0.029
- 4: C2-C3-O4-C5 78°; C3-O4-C5-S6 2°; O4-C5-C7-C8 84°; C5-C7-C8-N9 -179°; C7-C8-N9-H16 -70° | 0.038
- 5: C2-C3-O4-C5 -180°; C3-O4-C5-S6 0°; O4-C5-C7-C8 -81°; C5-C7-C8-N9 180°; C7-C8-N9-H16 71° | 0.039

**N#CCOC(=S)COC(F)(F)F**

- 1: C2-C3-O4-C5 -76°; C3-O4-C5-S6 1°; O4-C5-C7-O8 31°; C5-C7-O8-C9 84°; C7-O8-C9-F10 -176° | 0.000
- 2: C2-C3-O4-C5 180°; C3-O4-C5-S6 -3°; O4-C5-C7-O8 -30°; C5-C7-O8-C9 -84°; C7-O8-C9-F10 56° | 0.013
- 3: C2-C3-O4-C5 -75°; C3-O4-C5-S6 -3°; O4-C5-C7-O8 -29°; C5-C7-O8-C9 -84°; C7-O8-C9-F10 -65° | 0.020
- 4: C2-C3-O4-C5 -180°; C3-O4-C5-S6 2°; O4-C5-C7-O8 43°; C5-C7-O8-C9 -165°; C7-O8-C9-F10 63° | 0.046
- 5: C2-C3-O4-C5 -74°; C3-O4-C5-S6 -3°; O4-C5-C7-O8 -43°; C5-C7-O8-C9 176°; C7-O8-C9-F10 179° | 0.050

**N#CCOC(=S)C[N+](=O)[O-]**

- 1: C2-C3-O4-C5 79°; C3-O4-C5-S6 -4°; O4-C5-C7-N8 -65°; C5-C7-N8-O9 -21° | 0.000
- 2: C2-C3-O4-C5 77°; C3-O4-C5-S6 -2°; O4-C5-C7-N8 -48°; C5-C7-N8-O9 -50° | 0.002
- 3: C2-C3-O4-C5 178°; C3-O4-C5-S6 -5°; O4-C5-C7-N8 -73°; C5-C7-N8-O9 -13° | 0.013
- 4: C2-C3-O4-C5 73°; C3-O4-C5-S6 3°; O4-C5-C7-N8 46°; C5-C7-N8-O9 -127° | 0.035
- 5: C2-C3-O4-C5 -74°; C3-O4-C5-S6 179°; O4-C5-C7-N8 -86°; C5-C7-N8-O9 38° | 0.348